# Effects of one substituent (computed, isolated molecules, 298.15 K, from a machine-learned potential, ±0.5 kcal/mol)

## Bond dissociation enthalpy

{"substituent": "trimethylsilyl", "molecule": "C[Si](C)(C)C(N)(C#N)CC(F)(F)F", "product": "C[Si](C)(C)C(N)(C#N)[CH]C(F)(F)F + [H]", "bond_dissociation_enthalpy_kcal_per_mol": 100.9}
{"substituent": "H", "molecule": "N#CC(N)CC(F)(F)F", "product": "N#CC(N)[CH]C(F)(F)F + [H]", "bond_dissociation_enthalpy_kcal_per_mol": 103.5}
{"substituent": "dihydroxyboryl", "molecule": "N#CC(N)(CC(F)(F)F)B(O)O", "product": "N#CC(N)([CH]C(F)(F)F)B(O)O + [H]", "bond_dissociation_enthalpy_kcal_per_mol": 103.7}
{"substituent": "difluoromethyl", "molecule": "N#CC(N)(CC(F)(F)F)C(F)F", "product": "N#CC(N)([CH]C(F)(F)F)C(F)F + [H]", "bond_dissociation_enthalpy_kcal_per_mol": 103.8}
{"substituent": "hydroxy", "molecule": "N#CC(N)(O)CC(F)(F)F", "product": "N#CC(N)(O)[CH]C(F)(F)F + [H]", "bond_dissociation_enthalpy_kcal_per_mol": 104.0}
{"substituent": "propynyl", "molecule": "CC#CC(N)(C#N)CC(F)(F)F", "product": "CC#CC(N)(C#N)[CH]C(F)(F)F + [H]", "bond_dissociation_enthalpy_kcal_per_mol": 104.7}

## Proton affinity

{"substituent": "cyano", "molecule": "N#CCC(O)O", "product": "N#CCC(O)[OH2+]", "proton_affinity_kcal_per_mol": 176.0}
{"substituent": "fluoro", "molecule": "OC(O)CF", "product": "OC([OH2+])CF", "proton_affinity_kcal_per_mol": 181.1}
{"substituent": "4-nitrophenyl", "molecule": "O=[N+]([O-])c1ccc(CC(O)O)cc1", "product": "O=[N+]([O-])c1ccc(CC(O)[OH2+])cc1", "proton_affinity_kcal_per_mol": 185.3}
{"substituent": "difluoromethyl", "molecule": "OC(O)CC(F)F", "product": "OC([OH2+])CC(F)F", "proton_affinity_kcal_per_mol": 186.3}
{"substituent": "mercapto", "molecule": "OC(O)CS", "product": "OC([OH2+])CS", "proton_affinity_kcal_per_mol": 187.9}
{"substituent": "4-pyridyl", "molecule": "OC(O)Cc1ccncc1", "product": "OC([OH2+])Cc1ccncc1", "proton_affinity_kcal_per_mol": 188.0}
{"substituent": "hydroxy", "molecule": "OCC(O)O", "product": "OCC(O)[OH2+]", "proton_affinity_kcal_per_mol": 188.2}
{"substituent": "4-(trifluoromethyl)phenyl", "molecule": "OC(O)Cc1ccc(C(F)(F)F)cc1", "product": "OC([OH2+])Cc1ccc(C(F)(F)F)cc1", "proton_affinity_kcal_per_mol": 188.2}
{"substituent": "cyanomethyl", "molecule": "N#CCCC(O)O", "product": "N#CCCC(O)[OH2+]", "proton_affinity_kcal_per_mol": 188.9}
{"substituent": "methylsulfonyl", "molecule": "CS(=O)(=O)CC(O)O", "product": "CS(=O)(=O)CC(O)[OH2+]", "proton_affinity_kcal_per_mol": 190.4}
{"substituent": "fluoromethyl", "molecule": "OC(O)CCF", "product": "OC([OH2+])CCF", "proton_affinity_kcal_per_mol": 191.4}
{"substituent": "methylthio", "molecule": "CSCC(O)O", "product": "CSCC(O)[OH2+]", "proton_affinity_kcal_per_mol": 193.0}
{"substituent": "cyclopropyl", "molecule": "OC(O)CC1CC1", "product": "OC([OH2+])CC1CC1", "proton_affinity_kcal_per_mol": 193.3}
{"substituent": "methoxy", "molecule": "COCC(O)O", "product": "COCC(O)[OH2+]", "proton_affinity_kcal_per_mol": 193.9}
{"substituent": "2-thienyl", "molecule": "OC(O)Cc1cccs1", "product": "OC([OH2+])Cc1cccs1", "proton_affinity_kcal_per_mol": 193.9}
{"substituent": "4-methylphenyl", "molecule": "Cc1ccc(CC(O)O)cc1", "product": "Cc1ccc(CC(O)[OH2+])cc1", "proton_affinity_kcal_per_mol": 195.6}
{"substituent": "allyl", "molecule": "C=CCCC(O)O", "product": "C=CCCC(O)[OH2+]", "proton_affinity_kcal_per_mol": 195.7}
{"substituent": "2-furyl", "molecule": "OC(O)Cc1ccco1", "product": "OC([OH2+])Cc1ccco1", "proton_affinity_kcal_per_mol": 196.2}
{"substituent": "benzyl", "molecule": "OC(O)CCc1ccccc1", "product": "OC([OH2+])CCc1ccccc1", "proton_affinity_kcal_per_mol": 199.2}
{"substituent": "2-hydroxyethyl", "molecule": "OCCCC(O)O", "product": "OCCCC(O)[OH2+]", "proton_affinity_kcal_per_mol": 207.0}